## Computed enthalpies of isomers (gas phase, 298.15 K)

### C16H18F3N3S (±0.014 eV)

isomer: ΔH relative to the lowest isomer listed (eV)
- CCS/C(=C\c1cnnn1C)CCc1ccccc1C(F)(F)F: 0.067
- CCS/C(=C/c1cnnn1C)CCc1ccccc1C(F)(F)F: 0.000

### C9H14O3 (±0.02 eV)

- O=C(C[C@@H]1CO1)[C@H](O)C1CCC1: 1.507
- C#CCC[C@@H](O)[C@@H](O)CC(C)=O: 1.051
- CC#C[C@@H](O)[C@@H](O)CCC(C)=O: 1.014
- O=C(/C=C/[C@@H](O)CCO)C1CC1: 0.959
- CC[C@@H](O)[C@H](O)Cc1ccco1: 0.000

### C6H9ClOS (±0.008 eV)

- C=C[C@@H](CCl)S/C=C/O: 0.139
- C=C[C@@H](CCl)S/C=C\O: 0.000

### C5H11BClNO2 (±0.02 eV)

- CN(/C=C/B(O)O)CCCl: 0.942
- C[C@@]1(Cl)NCC[C@@H]1B(O)O: 0.000